Computed reaction enthalpies from bond strengths (gas phase, 298.15 K, bond dissociation enthalpies in kcal/mol, machine-learned potential, ±0.5 kcal/mol)

CC#CCC(=N)CCl + BrBr -> CC#CBr + N=C(CCl)CBr: ΔH 5.1 kcal/mol
  broken: C-C in CC#CCC(=N)CCl 115.5, Br-Br in BrBr 46.0
  formed: C-Br in CC#CBr 95.5, C-Br in N=C(CCl)CBr 60.9